**Computed proton affinities (isolated molecules, 298.15 K, ±0.02 eV)**

NCC(=O)C(=O)[N+](=O)[O-]

ion formed	atom	proton affinity (eV)
[NH3+]CC(=O)C(=O)[N+](=O)[O-]	N	8.670

NCC(=O)C(=O)c1ccc(C(F)(F)F)cc1

ion formed	atom	proton affinity (eV)
[NH3+]CC(=O)C(=O)c1ccc(C(F)(F)F)cc1	N	9.251